Calculated positions (Å), relaxed molecules. Atoms in the order of the SMILES, hydrogens last

atom x y z
C1 -2.245 1.529 0.683
C2 -1.904 2.596 -0.078
O3 -0.591 2.901 0.082
C4 -0.080 1.997 0.968
C5 1.364 2.132 1.288
O6 2.218 1.695 0.235
C7 2.650 0.371 0.375
O8 1.621 -0.569 0.319
C9 0.995 -0.613 -0.960
C10 0.005 -1.709 -0.979
C11 -1.352 -1.721 -0.983
C12 -1.743 -3.098 -1.005
C13 -0.591 -3.810 -1.011
O14 0.487 -2.985 -1.000
C15 -1.049 1.135 1.367
H16 -3.220 1.081 0.753
H17 -2.453 3.226 -0.753
H18 1.574 1.573 2.202
H19 1.600 3.183 1.452
H20 3.123 0.221 1.347
H21 3.367 0.219 -0.435
H22 0.482 0.327 -1.166
H23 1.758 -0.772 -1.728
H24 -1.984 -0.850 -0.967
H25 -2.741 -3.499 -1.016
H26 -0.377 -4.863 -1.026
H27 -0.917 0.306 2.039

Bonds of each atom but hydrogen, with their lengths:
C1: C2 1.354, C15 1.433, H16 1.075
C2: C1 1.354, O3 1.357, H17 1.074
O3: C2 1.357, C4 1.365
C4: O3 1.365, C5 1.485, C15 1.357
C5: C4 1.485, O6 1.424, H18 1.092, H19 1.090
O6: C5 1.424, C7 1.400
C7: O6 1.400, O8 1.395, H20 1.091, H21 1.092
O8: C7 1.395, C9 1.425
C9: O8 1.425, C10 1.477, H22 1.091, H23 1.094
C10: C9 1.477, C11 1.357, O14 1.364
C11: C10 1.357, C12 1.432, H24 1.076
C12: C11 1.432, C13 1.354, H25 1.076
C13: C12 1.354, O14 1.358, H26 1.075
O14: C10 1.364, C13 1.358
C15: C1 1.433, C4 1.357, H27 1.075

Aromatic bonds: C1:C2, C1:C15, C2:O3, O3:C4, C4:C15, C10:C11, C10:O14, C11:C12, C12:C13, C13:O14

SMILES: c1coc(COCOCc2ccco2)c1

---

atom x y z
C1 1.370 2.260 -2.874
C2 1.527 2.956 -1.751
O3 1.913 2.484 -0.529
C4 2.391 1.161 -0.473
C5 1.354 0.114 -0.286
C6 0.048 0.374 -0.162
C7 -1.010 -0.608 0.071
C8 -0.753 -1.940 0.417
C9 -1.786 -2.838 0.619
C10 -3.119 -2.438 0.488
N11 -4.156 -3.331 0.752
C12 -3.387 -1.110 0.155
C13 -2.345 -0.216 -0.045
S14 3.610 1.148 0.924
C15 2.443 1.524 2.231
O16 4.006 -0.273 1.084
H17 1.069 2.789 -3.763
H18 1.509 1.191 -2.932
H19 1.349 4.020 -1.694
H20 3.025 0.945 -1.339
H21 1.748 -0.893 -0.213
H22 -0.279 1.405 -0.259
H23 0.265 -2.280 0.539
H24 -1.563 -3.861 0.896
H25 -5.030 -3.102 0.309
H26 -3.917 -4.300 0.622
H27 -4.412 -0.777 0.059
H28 -2.572 0.812 -0.303
H29 1.698 0.733 2.278
H30 1.983 2.489 2.027
H31 3.020 1.563 3.151

Bonds of each atom but hydrogen, with their lengths:
C1: C2 1.330, H17 1.077, H18 1.080
C2: C1 1.330, O3 1.366, H19 1.080
O3: C2 1.366, C4 1.408
C4: O3 1.408, C5 1.485, S14 1.854, H20 1.095
C5: C4 1.485, C6 1.337, H21 1.084
C6: C5 1.337, C7 1.462, H22 1.086
C7: C6 1.462, C8 1.400, C13 1.396
C8: C7 1.400, C9 1.384, H23 1.080
C9: C8 1.384, C10 1.398, H24 1.083
C10: C9 1.398, N11 1.394, C12 1.395
N11: C10 1.394, H25 1.006, H26 1.006
C12: C10 1.395, C13 1.387, H27 1.082
C13: C7 1.396, C12 1.387, H28 1.084
S14: C4 1.854, C15 1.792, O16 1.484
C15: S14 1.792, H29 1.088, H30 1.088, H31 1.087
O16: S14 1.484

Double bonds: C1=C2, C5=C6, S14=O16
Aromatic bonds: C7:C8, C7:C13, C8:C9, C9:C10, C10:C12, C12:C13

SMILES: C=CO[C@H](/C=C/c1ccc(N)cc1)[S@@](C)=O

---

atom x y z
C1 1.979 -0.380 -0.423
N2 0.972 0.487 0.160
C3 -0.259 0.243 -0.022
C4 -0.860 -0.896 -0.825
C5 -0.460 -2.197 -0.296
N6 -0.113 -3.212 0.136
C7 -1.272 1.178 0.610
N8 -0.730 2.172 1.332
O9 -2.467 1.007 0.442
H10 2.228 -1.163 0.294
H11 2.874 0.206 -0.612
H12 1.660 -0.859 -1.350
H13 -0.546 -0.830 -1.867
H14 -1.943 -0.802 -0.785
H15 -1.333 2.827 1.790
H16 0.269 2.219 1.417

Bonds of each atom but hydrogen, with their lengths:
C1: N2 1.451, H10 1.090, H11 1.086, H12 1.091
N2: C1 1.451, C3 1.268
C3: N2 1.268, C4 1.518, C7 1.517
C4: C3 1.518, C5 1.460, H13 1.090, H14 1.088
C5: C4 1.460, N6 1.156
N6: C5 1.156
C7: C3 1.517, N8 1.343, O9 1.219
N8: C7 1.343, H15 1.001, H16 1.004
O9: C7 1.219

Double bonds: N2=C3, C7=O9
Triple bond: C5#N6

SMILES: C/N=C(\CC#N)C(N)=O

---

atom x y z
C1 0.751 2.080 -1.340
C2 0.406 0.972 -0.370
C3 -0.856 0.224 -0.752
C4 -1.168 -0.933 0.182
C5 -0.142 -2.046 0.065
N6 -0.096 -2.897 1.121
O7 0.575 -2.181 -0.909
O8 0.165 1.542 0.940
N9 1.349 1.520 1.700
O10 1.180 2.003 2.758
H11 0.943 1.661 -2.327
H12 -0.072 2.789 -1.414
H13 1.641 2.612 -1.011
H14 1.239 0.274 -0.276
H15 -1.690 0.928 -0.759
H16 -0.727 -0.156 -1.765
H17 -2.138 -1.365 -0.071
H18 -1.231 -0.589 1.214
H19 -0.671 -2.767 1.929
H20 0.541 -3.672 1.085

Bonds of each atom but hydrogen, with their lengths:
C1: C2 1.512, H11 1.089, H12 1.089, H13 1.088
C2: C1 1.512, C3 1.516, O8 1.449, H14 1.091
C3: C2 1.516, C4 1.519, H15 1.091, H16 1.090
C4: C3 1.519, C5 1.518, H17 1.092, H18 1.090
C5: C4 1.518, N6 1.357, O7 1.217
N6: C5 1.357, H19 1.000, H20 1.004
O7: C5 1.217
O8: C2 1.449, N9 1.407
N9: O8 1.407, O10 1.175
O10: N9 1.175

Double bonds: C5=O7, N9=O10

SMILES: C[C@H](CCC(N)=O)ON=O

---

atom x y z
C1 0.983 -1.720 -1.087
C2 0.494 -0.682 -0.090
C3 1.089 0.692 -0.389
C4 0.433 1.787 0.403
C5 -0.725 1.631 1.049
C6 -1.512 0.352 1.024
C7 -1.027 -0.583 -0.078
H8 2.073 -1.770 -1.105
H9 0.602 -2.711 -0.843
H10 0.644 -1.468 -2.093
H11 0.817 -0.976 0.915
H12 0.986 0.903 -1.460
H13 2.163 0.684 -0.188
H14 0.937 2.745 0.443
H15 -1.129 2.458 1.619
H16 -1.429 -0.143 1.997
H17 -2.572 0.577 0.891
H18 -1.357 -0.201 -1.050
H19 -1.471 -1.574 0.043

Bonds of each atom but hydrogen, with their lengths:
C1: C2 1.520, H8 1.091, H9 1.089, H10 1.091
C2: C1 1.520, C3 1.527, C7 1.524, H11 1.096
C3: C2 1.527, C4 1.502, H12 1.096, H13 1.093
C4: C3 1.502, C5 1.335, H14 1.083
C5: C4 1.335, C6 1.502, H15 1.083
C6: C5 1.502, C7 1.524, H16 1.095, H17 1.092
C7: C2 1.524, C6 1.524, H18 1.095, H19 1.093

Double bond: C4=C5

SMILES: C[C@H]1CC=CCC1

---

atom x y z
O1 2.744 -0.831 -1.558
C2 2.343 -0.104 -0.689
N3 2.942 0.062 0.549
C4 2.227 0.836 1.444
O5 2.588 1.141 2.549
C6 0.898 1.180 0.770
C7 -0.191 0.367 1.368
C8 -1.433 0.664 1.820
C9 -2.021 -0.581 2.215
C10 -1.090 -1.532 1.972
O11 0.040 -0.973 1.455
C12 1.156 0.855 -0.729
C13 -0.017 0.366 -1.508
C14 -0.394 -0.917 -1.788
C15 -1.619 -0.985 -2.505
C16 -2.150 0.247 -2.753
S17 -1.162 1.493 -2.124
H18 3.807 -0.391 0.796
H19 0.671 2.230 0.933
H20 -1.876 1.644 1.859
H21 -3.002 -0.742 2.625
H22 -1.065 -2.596 2.108
H23 1.553 1.761 -1.200
H24 0.194 -1.776 -1.504
H25 -2.080 -1.906 -2.826
H26 -3.058 0.489 -3.279

Bonds of each atom but hydrogen, with their lengths:
O1: C2 1.202
C2: O1 1.202, N3 1.385, C12 1.527
N3: C2 1.385, C4 1.383, H18 1.007
C4: N3 1.383, O5 1.202, C6 1.529
O5: C4 1.202
C6: C4 1.529, C7 1.485, C12 1.555, H19 1.087
C7: C6 1.485, C8 1.355, O11 1.363
C8: C7 1.355, C9 1.432, H20 1.076
C9: C8 1.432, C10 1.353, H21 1.075
C10: C9 1.353, O11 1.363, H22 1.073
O11: C7 1.363, C10 1.363
C12: C2 1.527, C6 1.555, C13 1.491, H23 1.096
C13: C12 1.491, C14 1.366, S17 1.721
C14: C13 1.366, C15 1.421, H24 1.079
C15: C14 1.421, C16 1.364, H25 1.079
C16: C15 1.364, S17 1.710, H26 1.077
S17: C13 1.721, C16 1.710

Double bonds: O1=C2, C4=O5
Aromatic bonds: C7:C8, C7:O11, C8:C9, C9:C10, C10:O11, C13:C14, C13:S17, C14:C15, C15:C16, C16:S17

SMILES: O=C1NC(=O)[C@H](c2ccco2)[C@@H]1c1cccs1

---

atom x y z
C1 0.168 2.698 -1.772
C2 0.497 1.236 -1.697
O3 1.558 0.829 -1.272
C4 -0.568 0.274 -2.177
C5 -0.098 -1.172 -2.160
C6 0.393 -1.621 -0.810
O7 1.335 -2.339 -0.610
O8 -0.403 -1.136 0.175
C9 0.073 -1.315 1.512
C10 -1.132 -1.455 2.413
C11 0.986 -0.148 1.872
N12 0.180 1.076 2.149
O13 0.035 1.402 3.318
O14 -0.322 1.653 1.195
H15 0.961 3.281 -1.317
H16 0.044 2.993 -2.815
H17 -0.774 2.892 -1.259
H18 -1.441 0.412 -1.537
H19 -0.874 0.564 -3.185
H20 -0.920 -1.830 -2.447
H21 0.720 -1.333 -2.857
H22 0.690 -2.212 1.541
H23 -1.788 -0.590 2.323
H24 -0.816 -1.544 3.451
H25 -1.693 -2.345 2.138
H26 1.534 -0.356 2.785
H27 1.651 0.087 1.045

Bonds of each atom but hydrogen, with their lengths:
C1: C2 1.500, H15 1.084, H16 1.091, H17 1.090
C2: C1 1.500, O3 1.213, C4 1.513
O3: C2 1.213
C4: C2 1.513, C5 1.521, H18 1.091, H19 1.093
C5: C4 1.521, C6 1.505, H20 1.091, H21 1.087
C6: C5 1.505, O7 1.201, O8 1.356
O7: C6 1.201
O8: C6 1.356, C9 1.430
C9: O8 1.430, C10 1.511, C11 1.525, H22 1.089
C10: C9 1.511, H23 1.089, H24 1.089, H25 1.087
C11: C9 1.525, N12 1.491, H26 1.085, H27 1.087
N12: C11 1.491, O13 1.222, O14 1.223
O13: N12 1.222
O14: N12 1.223

Double bonds: C2=O3, C6=O7, N12=O13

SMILES: CC(=O)CCC(=O)O[C@H](C)C[N+](=O)[O-]

---

atom x y z
N1 -1.964 -4.479 3.163
C2 -1.602 -3.634 2.458
C3 -1.168 -2.597 1.578
C4 0.006 -1.973 1.764
C5 0.558 -0.908 0.928
C6 1.794 -0.361 1.281
C7 2.362 0.649 0.514
C8 1.701 1.122 -0.611
C9 0.464 0.589 -0.988
C10 -0.275 1.145 -2.171
C11 -1.068 2.394 -1.795
O12 -2.074 2.126 -0.837
C13 -0.094 -0.420 -0.211
H14 -1.834 -2.353 0.764
H15 0.616 -2.276 2.607
H16 2.309 -0.734 2.157
H17 3.322 1.063 0.792
H18 2.147 1.905 -1.211
H19 0.430 1.405 -2.963
H20 -0.966 0.400 -2.568
H21 -1.586 2.782 -2.671
H22 -0.385 3.169 -1.435
H23 -1.643 1.817 -0.035
H24 -1.049 -0.832 -0.511

Bonds of each atom but hydrogen, with their lengths:
N1: C2 1.158
C2: N1 1.158, C3 1.428
C3: C2 1.428, C4 1.342, H14 1.080
C4: C3 1.342, C5 1.462, H15 1.084
C5: C4 1.462, C6 1.397, C13 1.400
C6: C5 1.397, C7 1.390, H16 1.082
C7: C6 1.390, C8 1.388, H17 1.082
C8: C7 1.388, C9 1.399, H18 1.083
C9: C8 1.399, C10 1.502, C13 1.390
C10: C9 1.502, C11 1.527, H19 1.092, H20 1.091
C11: C10 1.527, O12 1.415, H21 1.089, H22 1.094
O12: C11 1.415, H23 0.961
C13: C5 1.400, C9 1.390, H24 1.082

Double bond: C3=C4
Triple bond: N1#C2
Aromatic bonds: C5:C6, C5:C13, C6:C7, C7:C8, C8:C9, C9:C13

SMILES: N#C/C=C/c1cccc(CCO)c1